Reaction enthalpies from bond strengths (computed, gas phase, 298.15 K, bond dissociation enthalpies in kcal/mol, ±0.6 kcal/mol)

CC(=O)CC(N)(C#N)CB(O)O + ammonia, N -> acetamide, CC(N)=O + CC(N)(C#N)CB(O)O: ΔH -7.5 kcal/mol
  broken: C-C in CC(=O)CC(N)(C#N)CB(O)O 85.2, N-H in ammonia, N 107.2
  formed: C-N in acetamide, CC(N)=O 98.0, C-H in CC(N)(C#N)CB(O)O 101.9

C=CC=CCO + hydrogen, [H][H] -> ethylene, C=C + allyl alcohol, C=CCO: ΔH -1.4 kcal/mol
  broken: C-C in C=CC=CCO 116.2, H-H in hydrogen, [H][H] 104.1
  formed: C-H in ethylene, C=C 110.5, C-H in allyl alcohol, C=CCO 111.2

O=C(CO)Nc1cccc(CO)c1 + methane, C -> Cc1cccc(NC(=O)CO)c1 + methanol, CO: ΔH 4.7 kcal/mol
  broken: C-C in O=C(CO)Nc1cccc(CO)c1 99.4, C-H in methane, C 104.7
  formed: C-C in Cc1cccc(NC(=O)CO)c1 103.4, C-H in methanol, CO 96.0

CC(=O)c1ccc2c(O)c[nH]c2c1 + hydrogen bromide, Br -> Oc1c[nH]c2cc(Br)ccc12 + acetaldehyde, CC=O: ΔH 15.1 kcal/mol
  broken: C-C in CC(=O)c1ccc2c(O)c[nH]c2c1 99.4, Br-H in hydrogen bromide, Br 87.2
  formed: C-Br in Oc1c[nH]c2cc(Br)ccc12 82.4, C-H in acetaldehyde, CC=O 89.1

NCc1cccc(C(=O)NC[N+](=O)[O-])c1 + hydrogen bromide, Br -> O=[N+]([O-])CBr + NCc1cccc(C(N)=O)c1: ΔH 9.2 kcal/mol
  broken: C-N in NCc1cccc(C(=O)NC[N+](=O)[O-])c1 96.0, Br-H in hydrogen bromide, Br 87.2
  formed: C-Br in O=[N+]([O-])CBr 63.4, N-H in NCc1cccc(C(N)=O)c1 110.6

C=COC(C=C)Cc1ccccc1 + hydrogen chloride, Cl -> C=COC(C=C)Cc1ccccc1Cl + hydrogen, [H][H]: ΔH 13.7 kcal/mol
  broken: C-H in C=COC(C=C)Cc1ccccc1 112.4, Cl-H in hydrogen chloride, Cl 103.0
  formed: C-Cl in C=COC(C=C)Cc1ccccc1Cl 97.6, H-H in hydrogen, [H][H] 104.1

COC(=O)CC(=O)N(C)C + hydrogen sulfide, S -> CN(C)C(=O)CS + methyl formate, COC=O: ΔH 10.0 kcal/mol
  broken: C-C in COC(=O)CC(=O)N(C)C 89.4, S-H in hydrogen sulfide, S 90.9
  formed: C-S in CN(C)C(=O)CS 70.9, C-H in methyl formate, COC=O 99.4

C=CCC1C2CC12 + hydrogen sulfide, S -> C=CS + CC1C2CC12: ΔH 3.4 kcal/mol
  broken: C-C in C=CCC1C2CC12 97.4, S-H in hydrogen sulfide, S 90.9
  formed: C-S in C=CS 86.2, C-H in CC1C2CC12 98.7